Conformers (computed, gas phase, atoms numbered as in the SMILES, hydrogens last, from a machine-learned potential, ±0.1 kcal/mol)

COC(=O)c1ncc(SC)cn1:

conformer  shape                                                relative energy (kcal/mol)
1          C1-O2-C3-O4 0°; O2-C3-C5-N6 -11°; C7-C8-S9-C10 179°  0.00
2          C1-O2-C3-O4 1°; O2-C3-C5-N6 15°; C7-C8-S9-C10 1°     0.04
3          C1-O2-C3-O4 1°; O2-C3-C5-N6 16°; C7-C8-S9-C10 -118°  1.19

NC(=O)C(=O)CC(=O)c1ccncc1:

conformer  shape                                                                                        relative energy (kcal/mol)
1          H15-N1-C2-O3 1°; N1-C2-C4-O5 -8°; C2-C4-C6-C7 -71°; C4-C6-C7-O8 -10°; C6-C7-C9-C10 180°      0.00
2          H15-N1-C2-O3 -179°; N1-C2-C4-O5 4°; C2-C4-C6-C7 60°; C4-C6-C7-O8 45°; C6-C7-C9-C10 29°       0.35
3          H15-N1-C2-O3 -176°; N1-C2-C4-O5 -6°; C2-C4-C6-C7 132°; C4-C6-C7-O8 116°; C6-C7-C9-C10 168°   0.65
4          H15-N1-C2-O3 178°; N1-C2-C4-O5 5°; C2-C4-C6-C7 -165°; C4-C6-C7-O8 -110°; C6-C7-C9-C10 -173°  1.03

CC(C)[C@@H](O)/C=C\C(=O)C(C)(C)C:

conformer  shape                                                                                                                        relative energy (kcal/mol)
1          C1-C2-C4-O5 177°; C2-C4-O5-H22 -169°; C2-C4-C6-C7 163°; C6-C7-C8-O9 25°; C7-C8-C10-C11 175°; hydrogen bond O5-H···O9 2.02 Å  0.00
2          C1-C2-C4-O5 175°; C2-C4-O5-H22 -167°; C2-C4-C6-C7 165°; C6-C7-C8-O9 23°; C7-C8-C10-C11 173°; hydrogen bond O5-H···O9 1.98 Å  0.56
3          C1-C2-C4-O5 -62°; C2-C4-O5-H22 176°; C2-C4-C6-C7 -145°; C6-C7-C8-O9 -21°; C7-C8-C10-C11 65°; hydrogen bond O5-H···O9 1.78 Å  1.49
4          C1-C2-C4-O5 66°; C2-C4-O5-H22 -164°; C2-C4-C6-C7 90°; C6-C7-C8-O9 -16°; C7-C8-C10-C11 -57°                                   1.99
5          C1-C2-C4-O5 -177°; C2-C4-O5-H22 -173°; C2-C4-C6-C7 112°; C6-C7-C8-O9 -21°; C7-C8-C10-C11 -174°                               2.06

N[C@@H](B(O)O)C(=O)NCCO:

conformer  shape                                                                                                                                                                                       relative energy (kcal/mol)
1          H12-N1-C2-B3 17°; N1-C2-B3-O4 -20°; C2-B3-O4-H15 -179°; C2-B3-O5-H16 -5°; N1-C2-C6-O7 179°; hydrogen bond N1-H···O4 2.29 Å; hydrogen bond O5-H···O7 1.88 Å; hydrogen bond N8-H···N1 2.16 Å  0.00
2          H12-N1-C2-B3 14°; N1-C2-B3-O4 -19°; C2-B3-O4-H15 -179°; C2-B3-O5-H16 -5°; N1-C2-C6-O7 179°; hydrogen bond N1-H···O4 2.29 Å; hydrogen bond O5-H···O7 1.90 Å; hydrogen bond N8-H···N1 2.14 Å  0.84
3          H12-N1-C2-B3 153°; N1-C2-B3-O4 -26°; C2-B3-O4-H15 -179°; C2-B3-O5-H16 177°; N1-C2-C6-O7 156°                                                                                                12.42
4          H12-N1-C2-B3 -150°; N1-C2-B3-O4 19°; C2-B3-O4-H15 -180°; C2-B3-O5-H16 -178°; N1-C2-C6-O7 0°; hydrogen bond N8-H···O5 2.24 Å                                                                 13.03

CC(C)c1cc(-c2ccccc2)n[nH]1:

conformer  shape                                relative energy (kcal/mol)
1          C1-C2-C4-C5 -90°; C5-C6-C7-C8 -12°   0.00
2          C1-C2-C4-C5 118°; C5-C6-C7-C8 -179°  0.21

N#Cc1cccc(C(=O)[C@@H]2CCC[C@@H]3CN[C@@H](C#CN)[C@H]32)n1:

conformer  shape                                                                                                     relative energy (kcal/mol)
1          C6-C7-C8-O9 0°; C7-C8-C10-C11 -109°; C8 on C10 equatorial; C15 on C14 equatorial; C17 on C21 equatorial   0.00
2          C6-C7-C8-O9 -6°; C7-C8-C10-C11 -107°; C8 on C10 equatorial; C15 on C14 equatorial; C17 on C21 equatorial  0.31
3          C6-C7-C8-O9 9°; C7-C8-C10-C11 -139°; C8 on C10 equatorial; C15 on C14 equatorial; C17 on C21 equatorial   0.68
4          C6-C7-C8-O9 12°; C7-C8-C10-C11 -146°; C8 on C10 equatorial; C15 on C14 equatorial; C17 on C21 equatorial  0.85
5          C6-C7-C8-O9 -17°; C7-C8-C10-C11 77°; C8 on C10 equatorial; C15 on C14 equatorial; C17 on C21 equatorial   3.81